Calculated tautomeric equilibria (gas phase, 298.15 K, ±2 kJ/mol):

tautomer A	tautomer B	ΔH (A to B) (kJ/mol)	ΔG (A to B) (kJ/mol)	B at equilibrium (%)
C=C(O)CNc1cccc(C#N)c1	CC(=O)CNc1cccc(C#N)c1	-55	-59	>99
CC(O)=CNc1cccc(C#N)c1	CC(=O)CNc1cccc(C#N)c1	-32	-35	>99
CC(O)C=Nc1cccc(C#N)c1	CC(=O)CNc1cccc(C#N)c1	-40	-43	>99
CC(O)=CNc1cccc(C(=O)O)c1	CC(=O)CNc1cccc(C(=O)O)c1	-42	-40	>99
CC(O)C=Nc1cccc(C(=O)O)c1	CC(=O)CNc1cccc(C(=O)O)c1	-38	-41	>99
C=C(O)CNc1cccc(C(=O)O)c1	CC(=O)CNc1cccc(C(=O)O)c1	-51	-57	>99